## Reaction thermochemistry, computed (isolated molecules, 298.15 K, machine-learned potential, ±0.04 eV)

| reaction | type | heat of reaction (eV) | ΔG (eV) |
| --- | --- | --- | --- |
| CCCC=Cc1cccc(C(=O)O)c1 + 1,3-butadiene, C=CC=C -> CCCC1CC=CCC1c1cccc(C(=O)O)c1 | Diels-Alder reaction with 1,3-butadiene | -1.602 | -0.929 |
| CCCC=Cc1cccc(C(=O)O)c1 + chlorine, ClCl -> CCC(Cl)C=Cc1cccc(C(=O)O)c1 + hydrogen chloride, Cl | chlorination of a saturated carbon | -1.341 | -1.292 |
| CCCC=Cc1cccc(C(=O)O)c1 + bromine, BrBr -> CCCC(Br)C(Br)c1cccc(C(=O)O)c1 | addition of bromine to the C=C bond | -1.135 | -0.587 |
| CCCC=Cc1cccc(C(=O)O)c1 + methane, C -> C=CCCC + Cc1cccc(C(=O)O)c1 | exchange of groups with methane | 0.307 | 0.187 |
| CCCC=Cc1cccc(C(=O)OC)c1 + chlorine, ClCl -> COC(=O)c1cccc(C=CCC(C)Cl)c1 + hydrogen chloride, Cl | chlorination of a saturated carbon | -1.384 | -1.326 |
| CCCC=Cc1cccc(C(=O)OC)c1 + nitric acid, O[N+](=O)[O-] -> CCCC=Cc1cc(C(=O)OC)ccc1[N+](=O)[O-] + water, O | nitration of the aromatic ring with nitric acid | -1.149 | -1.062 |
| CCCC=Cc1cccc(C(=O)OC)c1 + water, O -> CCCC=Cc1cccc(C(=O)O)c1 + methanol, CO | hydrolysis of the C(=O)-O bond | 0.213 | 0.157 |
| CCCC=Cc1cccc(C(=O)OC)c1 + bromine, BrBr -> CCCC(Br)C(Br)c1cccc(C(=O)OC)c1 | addition of bromine to the C=C bond | -1.129 | -0.572 |
| CCCC=Cc1cccc(C(C)C)c1 + water, O -> CCCC(O)Cc1cccc(C(C)C)c1 | addition of water to the C=C bond | -0.386 | 0.156 |
| CCCC=Cc1cccc(C(C)C)c1 + hydrogen chloride, Cl -> CCCC(Cl)Cc1cccc(C(C)C)c1 | addition of hydrogen chloride to the C=C bond | -0.603 | -0.094 |
| CCCC=Cc1cccc(C(C)C)c1 + chlorine, ClCl -> CC(Cl)CC=Cc1cccc(C(C)C)c1 + hydrogen chloride, Cl | chlorination of a saturated carbon | -1.390 | -1.332 |
| CCCC=Cc1cccc(C(C)C)c1 + methane, C -> propane, CCC + CCCC=Cc1cccc(C)c1 | exchange of groups with methane | 0.166 | 0.054 |